# Geometry and vibrations (calculated, isolated molecules, Å, at the energy minimum)

## CC(C)C(=O)CCC(=O)[Si](C)(C)C, C10H20O2Si

33
CC(C)C(=O)CCC(=O)[Si](C)(C)C
H 2.3365 -0.7266 0.6191
H -2.0494 0.1847 -2.1838
C -2.1788 -2.9839 -1.4584
O -0.1115 -0.9079 1.3910
H -3.7128 -0.0428 -1.6339
C 2.5387 3.3991 0.1288
H -2.5823 0.9342 -0.6868
H -3.0886 -0.8766 1.8443
C -3.1951 -1.7279 1.1723
H -1.5200 -2.8501 -2.3176
C 2.1015 1.8519 2.0689
C 0.7730 -1.1909 -0.7999
H 1.5313 3.8068 0.1847
C -2.6760 0.0402 -1.3034
C 1.9614 -0.3722 -0.3408
C -0.3552 -1.1656 0.2212
H 1.0497 -2.2386 -0.9516
O 0.6013 1.5443 -0.7278
H 2.7898 -0.4436 -1.0513
H 2.0459 0.8180 2.4062
H 2.8740 3.4797 -0.9043
C 1.6047 1.0948 -0.2151
H 0.3929 -0.8217 -1.7534
C 2.5429 1.9560 0.6045
H 3.1953 4.0040 0.7532
H -4.2501 -1.8363 0.9176
H -2.8818 -2.6193 1.7157
Si -2.1614 -1.4781 -0.3511
H -1.8538 -3.8752 -0.9202
H 1.1132 2.2955 2.1884
H 3.5468 1.5312 0.5161
H -3.1838 -3.1729 -1.8391
H 2.8018 2.3899 2.7065

Vibrational wavenumbers, cm⁻¹: 8, 21, 36, 44, 85, 101, 119, 125, 143, 163, 178, 193, 198, 204, 212, 224, 259, 273, 287, 319, 360, 394, 456, 483, 564, 624, 636, 682, 704, 710, 721, 747, 768, 778, 864, 866, 871, 896, 915, 937, 972, 985, 995, 1054, 1084, 1121, 1142, 1195, 1212, 1239, 1289, 1291, 1298, 1327, 1356, 1379, 1403, 1413, 1422, 1442, 1451, 1455, 1455, 1458, 1465, 1470, 1475, 1491, 1496, 1508, 1518, 1691, 1765, 3027, 3030, 3031, 3034, 3035, 3039, 3044, 3044, 3086, 3103, 3109, 3112, 3114, 3118, 3118, 3119, 3121, 3125, 3125, 3132
Zero-point energy: 736.6 kJ/mol
Entropy at 298.15 K (vibrations below 60 cm^-1 counted as 60): 576.7 J/(mol K)
Rotational constants (GHz): 1.316, 0.338, 0.336

## CS/C=C/c1cccc(-c2ccc(Cl)cc2)c1, C15H13ClS

30
CS/C=C/c1cccc(-c2ccc(Cl)cc2)c1
C -4.6128 -1.4655 2.5876
C -1.4931 2.0057 -1.6372
C 2.0820 0.0430 -0.3727
H -4.5047 -0.5277 3.1257
S -4.7422 -1.1818 0.8126
C 4.4170 -1.2504 0.4313
H -2.3577 -0.9186 1.1253
Cl 5.8689 -2.0524 0.9268
H -3.7752 -2.1241 2.8071
C 3.3312 -2.0023 0.0042
C 4.3569 0.1357 0.4646
C 0.8455 0.7314 -0.8013
C -2.9115 0.3546 -0.4766
H -0.4532 -0.6909 0.1251
C 0.9121 1.8997 -1.5672
C 3.1910 0.7728 0.0611
H 1.8755 2.2906 -1.8641
C -3.1558 -0.5262 0.5047
H -5.5342 -1.9537 2.8949
H 5.2088 0.7035 0.8076
C -0.2536 2.5269 -1.9854
H -3.7506 0.7581 -1.0324
H -2.3993 2.4986 -1.9640
C -0.4036 0.2171 -0.4609
H 3.4011 -3.0795 -0.0255
C -1.5861 0.8492 -0.8574
C 2.1714 -1.3509 -0.3940
H 1.3327 -1.9334 -0.7503
H 3.1362 1.8519 0.1047
H -0.1967 3.4184 -2.5939

Vibrational wavenumbers, cm⁻¹: 26, 34, 47, 68, 81, 111, 118, 163, 177, 220, 245, 266, 279, 306, 341, 392, 417, 438, 472, 486, 527, 591, 608, 643, 675, 709, 730, 737, 762, 791, 830, 842, 848, 858, 911, 912, 925, 962, 968, 979, 984, 994, 1001, 1015, 1034, 1068, 1113, 1122, 1123, 1187, 1199, 1208, 1252, 1286, 1305, 1319, 1331, 1336, 1349, 1360, 1422, 1469, 1477, 1491, 1512, 1537, 1609, 1624, 1644, 1648, 1656, 3048, 3138, 3148, 3152, 3155, 3177, 3182, 3186, 3188, 3190, 3203, 3212, 3213
Zero-point energy: 612.3 kJ/mol
Entropy at 298.15 K (vibrations below 60 cm^-1 counted as 60): 542.5 J/(mol K)
Rotational constants (GHz): 0.614, 0.145, 0.121

## C1=C(c2ccco2)[C@H]1[C@@H]1CO1, C9H8O2

19
C1=C(c2ccco2)[C@H]1[C@@H]1CO1
H -1.3096 -3.5344 1.3164
C -1.0032 -0.3678 0.5321
C 0.8039 1.6974 0.3379
C -1.4133 -2.5041 1.0284
H 0.6680 -1.6219 1.1112
H 1.1373 2.0347 1.3175
H -3.5868 -2.2097 0.6043
H 0.8518 -0.1263 -1.7659
C 1.9250 1.3961 -0.5993
H 2.6591 2.1839 -0.7348
C -0.3880 -1.5172 0.9330
H -1.1200 2.9677 -0.5453
H 2.3910 0.4935 -2.5561
C -0.5445 2.1507 -0.1559
C -2.5671 -1.8800 0.6785
O -2.3434 -0.5789 0.3699
C -0.4744 0.9199 0.2590
C 1.7906 0.4035 -1.6600
O 2.5235 0.0929 -0.4709

Vibrational wavenumbers, cm⁻¹: 62, 65, 73, 139, 195, 253, 386, 403, 494, 517, 606, 644, 665, 713, 760, 813, 842, 847, 874, 892, 900, 947, 980, 1004, 1027, 1034, 1062, 1104, 1111, 1160, 1169, 1184, 1209, 1251, 1268, 1297, 1388, 1421, 1440, 1510, 1534, 1595, 1829, 3078, 3111, 3129, 3205, 3260, 3270, 3291, 3297
Zero-point energy: 384.6 kJ/mol
Entropy at 298.15 K (vibrations below 60 cm^-1 counted as 60): 407.5 J/(mol K)
Rotational constants (GHz): 2.354, 0.758, 0.631

## NNc1ccc2cnccc2c1, C9H9N3

21
NNc1ccc2cnccc2c1
H -3.3465 0.5374 1.0964
C 0.8969 -0.0261 -0.0298
C -0.0989 0.5057 0.8242
C 0.5259 -0.6501 -1.2413
C 3.1772 -0.5036 -0.6277
H -2.8452 -0.2592 -1.0166
H 4.2386 -0.4656 -0.4234
H 0.2036 0.9916 1.7409
N -2.2403 1.2687 2.5915
H -1.7741 2.1635 2.6544
H -1.1364 -1.2060 -2.5098
H -1.6348 0.5716 3.0153
C -0.8479 -0.7292 -1.5823
C 1.5467 -1.1654 -2.0709
H 2.6267 0.5021 1.1691
N 2.8309 -1.1055 -1.7960
C 2.2796 0.0335 0.2582
C -1.4272 0.4209 0.4708
C -1.7965 -0.2078 -0.7533
N -2.4484 0.9682 1.2349
H 1.2698 -1.6446 -3.0044

Vibrational wavenumbers, cm⁻¹: 88, 141, 188, 191, 274, 340, 363, 394, 434, 473, 508, 537, 564, 597, 655, 673, 748, 783, 800, 812, 829, 869, 916, 946, 954, 976, 991, 995, 1057, 1153, 1163, 1184, 1221, 1266, 1290, 1309, 1333, 1370, 1386, 1434, 1448, 1504, 1512, 1550, 1624, 1638, 1679, 1696, 3144, 3172, 3177, 3190, 3193, 3195, 3446, 3558, 3609
Zero-point energy: 445.9 kJ/mol
Entropy at 298.15 K (vibrations below 60 cm^-1 counted as 60): 394.4 J/(mol K)
Rotational constants (GHz): 2.399, 0.614, 0.491

## C#CC[Si@](C)(C/C=C/OC)c1ccncn1, C12H16N2OSi

32
C#CC[Si@](C)(C/C=C/OC)c1ccncn1
C 0.9505 -0.5894 2.2609
N -0.3119 0.2010 4.1233
Si 0.8557 0.7634 -0.3290
C 0.5339 -0.6763 3.5827
C -0.7544 0.6787 -1.2779
C 1.8307 2.8624 -1.8208
C 2.0091 3.0958 -2.9914
C -1.5906 -1.5832 -1.8907
H 2.9633 -0.5404 -0.3058
H -3.5436 -2.2973 -0.2487
H -0.5331 0.7710 -2.3440
H 2.3950 -0.2501 -1.9486
H 0.8836 -1.4701 4.2309
N -0.4001 1.3539 2.0331
H -2.0057 -2.9884 0.3167
H 1.6335 -1.3169 1.8456
O -2.1898 -2.7905 -1.7365
H -1.9083 -0.7137 -0.0014
C -2.7642 -3.0294 -0.4682
C 2.0743 -0.5028 -0.9371
H 0.8863 3.1924 0.0325
H -1.4171 1.8927 3.7357
H -3.1959 -4.0235 -0.5102
C -0.7308 1.1727 3.3093
C 0.4559 0.4597 1.4901
H -1.1807 -1.4881 -2.8877
C -1.4860 -0.6001 -0.9912
H 2.1739 3.3333 -4.0124
H -1.3645 1.5418 -1.0005
C 1.5875 2.4972 -0.4333
H 1.6264 -1.4968 -0.9634
H 2.5171 2.5412 0.1379

Vibrational wavenumbers, cm⁻¹: 18, 26, 39, 50, 54, 59, 98, 116, 159, 168, 176, 192, 205, 239, 269, 278, 301, 333, 338, 352, 377, 387, 480, 496, 612, 617, 645, 648, 672, 690, 715, 728, 742, 784, 795, 819, 840, 846, 856, 961, 962, 978, 985, 1002, 1021, 1058, 1098, 1137, 1161, 1166, 1177, 1183, 1184, 1204, 1206, 1222, 1258, 1288, 1307, 1323, 1370, 1415, 1443, 1446, 1464, 1468, 1476, 1484, 1501, 1516, 1572, 1613, 1703, 2164, 3017, 3029, 3030, 3041, 3082, 3083, 3091, 3114, 3118, 3158, 3170, 3182, 3186, 3188, 3199, 3465
Zero-point energy: 669.2 kJ/mol
Entropy at 298.15 K (vibrations below 60 cm^-1 counted as 60): 584.6 J/(mol K)
Rotational constants (GHz): 0.429, 0.408, 0.244

## C#CC[Si@](C)(C/C=C\OC)c1ccncn1, C12H16N2OSi

32
C#CC[Si@](C)(C/C=C\OC)c1ccncn1
H -3.2150 -1.1904 0.7591
H -2.8161 0.4596 1.2177
C 3.2035 2.9471 -0.4891
C -2.5105 -0.5828 1.3304
C 2.6260 0.8705 0.3947
H -2.4432 -1.5849 4.9143
H -2.7637 -1.4713 -3.7170
H 0.2646 0.1513 2.5304
H 3.7926 3.2591 0.3739
H 0.1586 1.3545 1.2520
H 2.7242 3.8139 -0.9323
H 0.7014 -2.7722 0.3145
H 2.2925 -0.8833 1.4120
C 0.4175 0.3140 1.4588
C -2.0358 -0.8653 -3.1935
C -0.5242 0.8080 -3.2541
O 2.1692 2.0590 -0.0996
C -0.2574 0.6273 -1.9031
H -0.9983 -3.2279 0.1720
C -2.4617 -1.2951 3.8935
C -0.9568 -0.3773 -1.2385
N -1.4135 0.0677 -3.9167
H 0.4696 1.2436 -1.3921
H 3.6537 0.6253 0.1538
H -0.2982 -2.9253 1.7688
C -2.5234 -0.9638 2.7344
N -1.8610 -1.1323 -1.9021
H 3.8598 2.4794 -1.2254
H -0.0111 1.5697 -3.8285
Si -0.7936 -0.8222 0.5865
C -0.2946 -2.6061 0.7259
C 1.8449 0.0505 1.0991

Vibrational wavenumbers, cm⁻¹: 28, 32, 46, 49, 58, 80, 86, 102, 126, 147, 169, 183, 193, 202, 226, 255, 295, 334, 354, 364, 387, 473, 488, 493, 609, 617, 646, 655, 676, 690, 716, 736, 752, 758, 779, 816, 842, 850, 875, 928, 958, 962, 993, 1002, 1025, 1040, 1110, 1154, 1160, 1166, 1169, 1179, 1184, 1185, 1199, 1212, 1240, 1286, 1300, 1315, 1416, 1416, 1445, 1452, 1463, 1468, 1487, 1489, 1504, 1515, 1574, 1615, 1717, 2162, 3022, 3023, 3032, 3040, 3085, 3091, 3092, 3120, 3123, 3155, 3160, 3167, 3184, 3190, 3199, 3463
Zero-point energy: 668.9 kJ/mol
Entropy at 298.15 K (vibrations below 60 cm^-1 counted as 60): 589.5 J/(mol K)
Rotational constants (GHz): 0.470, 0.400, 0.245